## Conformers of CC(C)[C@@H](CO)C[S@](C)=O (calculated, isolated molecules, atoms numbered as in the SMILES, hydrogens last, ±0.4 kJ/mol)

conformer	shape	energy above the lowest (kJ/mol)
1	C1-C2-C4-C5 -54°; C2-C4-C5-O6 83°; C4-C5-O6-H21 84°; C2-C4-C7-S8 175°; C4-C7-S8-C9 -176°; hydrogen bond O6-H···O10 1.92 Å	0.0
2	C1-C2-C4-C5 168°; C2-C4-C5-O6 -154°; C4-C5-O6-H21 -74°; C2-C4-C7-S8 165°; C4-C7-S8-C9 -176°; hydrogen bond O6-H···O10 1.85 Å	1.5
3	C1-C2-C4-C5 48°; C2-C4-C5-O6 164°; C4-C5-O6-H21 39°; C2-C4-C7-S8 132°; C4-C7-S8-C9 161°; hydrogen bond O6-H···O10 1.87 Å	3.8
4	C1-C2-C4-C5 60°; C2-C4-C5-O6 176°; C4-C5-O6-H21 -84°; C2-C4-C7-S8 -82°; C4-C7-S8-C9 53°; hydrogen bond O6-H···O10 1.85 Å	13.1
5	C1-C2-C4-C5 59°; C2-C4-C5-O6 177°; C4-C5-O6-H21 177°; C2-C4-C7-S8 -62°; C4-C7-S8-C9 -170°	13.7